Computed vibrations (isolated molecules, harmonic)

**COc1ccc([SiH2]CCl)cc1, C8H11ClOSi**

Harmonic vibrations (cm^-1): 22, 44, 74, 105, 138, 168, 217, 261, 276, 331, 353, 412, 492, 525, 540, 620, 637, 663, 689, 737, 779, 796, 815, 828, 843, 890, 947, 960, 984, 1032, 1078, 1127, 1129, 1147, 1182, 1201, 1206, 1213, 1287, 1320, 1343, 1432, 1443, 1480, 1507, 1517, 1544, 1610, 1647, 2232, 2256, 3025, 3076, 3095, 3140, 3160, 3167, 3175, 3204, 3219
Zero-point energy: 106.3 kcal/mol
Entropy at 298.15 K (vibrations below 60 cm^-1 counted as 60): 456.3 J/(mol K)
Rotational constants (GHz): 1.720, 0.382, 0.335

**CC(C)(C)C[C@@H](S)c1cccc2ccccc12, C16H20S**

Harmonic vibrations (cm^-1): 14, 24, 55, 103, 123, 156, 173, 196, 222, 231, 244, 256, 287, 293, 302, 348, 366, 406, 412, 426, 460, 474, 497, 502, 535, 572, 606, 650, 718, 733, 744, 784, 800, 803, 819, 855, 873, 877, 921, 929, 944, 952, 960, 965, 971, 989, 997, 1016, 1044, 1049, 1062, 1099, 1119, 1160, 1184, 1188, 1191, 1208, 1231, 1251, 1267, 1280, 1290, 1315, 1364, 1374, 1399, 1401, 1404, 1414, 1430, 1431, 1476, 1481, 1485, 1490, 1493, 1499, 1512, 1515, 1524, 1555, 1625, 1639, 1670, 2699, 3017, 3021, 3023, 3029, 3070, 3096, 3098, 3100, 3101, 3105, 3118, 3143, 3175, 3177, 3185, 3187, 3201, 3202, 3211
Zero-point energy: 198.2 kcal/mol
Entropy at 298.15 K (vibrations below 60 cm^-1 counted as 60): 535.9 J/(mol K)
Rotational constants (GHz): 0.592, 0.300, 0.285

**C=CC[C@@]1(C(C)C)COO[C@H]1[C@@H](NC(C)=O)Nc1cn[nH]n1, C14H23N5O3**

Harmonic vibrations (cm^-1): 20, 31, 39, 45, 50, 56, 73, 85, 102, 111, 126, 173, 186, 193, 206, 222, 228, 241, 273, 287, 308, 312, 329, 352, 364, 408, 415, 423, 444, 455, 480, 540, 563, 582, 591, 621, 648, 665, 693, 699, 716, 724, 801, 823, 829, 859, 887, 928, 932, 938, 940, 949, 972, 978, 984, 991, 1002, 1007, 1028, 1034, 1039, 1062, 1074, 1085, 1128, 1141, 1158, 1172, 1185, 1189, 1206, 1210, 1227, 1255, 1260, 1270, 1279, 1296, 1325, 1338, 1347, 1357, 1360, 1372, 1382, 1390, 1399, 1411, 1418, 1427, 1433, 1463, 1476, 1489, 1492, 1495, 1501, 1505, 1511, 1519, 1524, 1528, 1538, 1625, 1692, 1721, 3029, 3034, 3036, 3042, 3058, 3059, 3080, 3089, 3093, 3102, 3108, 3116, 3129, 3132, 3133, 3137, 3139, 3159, 3233, 3272, 3584, 3650, 3696
Zero-point energy: 237.8 kcal/mol
Entropy at 298.15 K (vibrations below 60 cm^-1 counted as 60): 663.3 J/(mol K)
Rotational constants (GHz): 0.334, 0.225, 0.193

**N#C[C@@]1(O)CCCNC1, C6H10N2O**

Harmonic vibrations (cm^-1): 124, 144, 214, 238, 325, 377, 421, 437, 497, 518, 549, 564, 581, 740, 785, 873, 895, 945, 960, 982, 1036, 1072, 1101, 1138, 1162, 1192, 1225, 1239, 1311, 1316, 1338, 1372, 1383, 1415, 1433, 1479, 1484, 1496, 1500, 1515, 2295, 2960, 2987, 3046, 3056, 3099, 3104, 3110, 3113, 3560, 3712
Zero-point energy: 102.1 kcal/mol
Entropy at 298.15 K (vibrations below 60 cm^-1 counted as 60): 365.4 J/(mol K)
Rotational constants (GHz): 3.096, 1.254, 1.155

**Cc1cocc1[N+](=O)[O-], C5H5NO3**

Harmonic vibrations (cm^-1): 61, 173, 198, 212, 267, 319, 438, 539, 602, 620, 679, 755, 786, 836, 846, 893, 1026, 1072, 1075, 1155, 1203, 1245, 1303, 1400, 1427, 1446, 1487, 1502, 1574, 1583, 1656, 3058, 3134, 3140, 3288, 3308
Zero-point energy: 63.3 kcal/mol
Entropy at 298.15 K (vibrations below 60 cm^-1 counted as 60): 364.4 J/(mol K)
Rotational constants (GHz): 2.706, 1.622, 1.021

**OCc1cccc2cc(O)ccc12, C11H10O2**

Harmonic vibrations (cm^-1): 91, 94, 136, 182, 238, 287, 301, 321, 371, 380, 431, 453, 465, 510, 529, 571, 638, 662, 714, 738, 768, 795, 841, 854, 867, 917, 962, 979, 982, 988, 1047, 1069, 1098, 1166, 1178, 1191, 1204, 1210, 1254, 1288, 1318, 1352, 1401, 1414, 1416, 1431, 1481, 1505, 1521, 1571, 1638, 1649, 1678, 3030, 3092, 3160, 3172, 3178, 3201, 3202, 3218, 3836, 3837
Zero-point energy: 115.9 kcal/mol
Entropy at 298.15 K (vibrations below 60 cm^-1 counted as 60): 421.0 J/(mol K)
Rotational constants (GHz): 1.332, 0.638, 0.444